**Bond dissociation enthalpy by substituent (computed, gas phase, 298.15 K, ±1.7 kJ/mol)**

substituent: molecule | product | bond dissociation enthalpy (kJ/mol)
cyano: N#CC(N)CBr | N#C[C](N)CBr + [H] | 338
4-nitrophenyl: NC(CBr)c1ccc([N+](=O)[O-])cc1 | N[C](CBr)c1ccc([N+](=O)[O-])cc1 + [H] | 326
benzyl: NC(CBr)Cc1ccccc1 | N[C](CBr)Cc1ccccc1 + [H] | 353
2-hydroxyethyl: NC(CBr)CCO | N[C](CBr)CCO + [H] | 349
phenyl: NC(CBr)c1ccccc1 | N[C](CBr)c1ccccc1 + [H] | 332
allyl: C=CCC(N)CBr | C=CC[C](N)CBr + [H] | 356
H: NCCBr | N[CH]CBr + [H] | 362
carbamoyl: NC(=O)C(N)CBr | N[C](CBr)C(N)=O + [H] | 337
fluoromethyl: NC(CF)CBr | N[C](CF)CBr + [H] | 361

H: CNCCO | [CH3] + [NH]CCO | 342
methylthio: CSCNCCO | [CH2]SC + [NH]CCO | 318
dimethylamino: CN(C)CNCCO | [CH2]N(C)C + [NH]CCO | 333
methoxy: COCNCCO | [CH2]OC + [NH]CCO | 356
bromo: OCCNCBr | [NH]CCO + [CH2]Br | 365
hydroxy: OCCNCO | [NH]CCO + [CH2]O | 355
ethynyl: C#CCNCCO | C#C[CH2] + [NH]CCO | 297
formyl: O=CCNCCO | [CH2]C=O + [NH]CCO | 313
fluoro: OCCNCF | [NH]CCO + [CH2]F | 385
nitro: O=[N+]([O-])CNCCO | [CH2][N+](=O)[O-] + [NH]CCO | 365
cyano: N#CCNCCO | [CH2]C#N + [NH]CCO | 312
acetamido: CC(=O)NCNCCO | [CH2]NC(C)=O + [NH]CCO | 332